Computed conformers (gas phase, atoms numbered as in the SMILES, hydrogens last, ±0.4 kJ/mol):

C#C/C=C/C=C/c1ccccc1:

| conformer | shape | energy above the lowest (kJ/mol) |
| --- | --- | --- |
| 1 | C3-C4-C5-C6 -179°; C5-C6-C7-C8 2° | 0.0 |
| 2 | C3-C4-C5-C6 -28°; C5-C6-C7-C8 -12° | 14.2 |

C#C/C=C/C=C\c1ccccc1:

| conformer | shape | energy above the lowest (kJ/mol) |
| --- | --- | --- |
| 1 | C3-C4-C5-C6 -175°; C5-C6-C7-C8 -142° | 0.0 |
| 2 | C3-C4-C5-C6 -36°; C5-C6-C7-C8 -46° | 17.5 |

C#C/C=C\C=C\c1ccccc1:

| conformer | shape | energy above the lowest (kJ/mol) |
| --- | --- | --- |
| 1 | C3-C4-C5-C6 -180°; C5-C6-C7-C8 -179° | 0.0 |
| 2 | C3-C4-C5-C6 -15°; C5-C6-C7-C8 -13° | 16.0 |

CN(/C(=N/O)N(C#CNC(=O)O)Nc1nnns1)C(F)(F)F:

| conformer | shape | energy above the lowest (kJ/mol) |
| --- | --- | --- |
| 1 | C1-N2-C3-N4 118°; C3-N4-O5-H26 -174°; N2-C3-N6-C7 -20°; C8-N9-C10-O11 -179°; N9-C10-O12-H28 180°; hydrogen bond N13-H···O5 2.01 Å | 0.0 |
| 2 | C1-N2-C3-N4 -114°; C3-N4-O5-H26 175°; N2-C3-N6-C7 14°; C8-N9-C10-O11 174°; N9-C10-O12-H28 -6°; hydrogen bond O12-H···N15 2.21 Å; hydrogen bond N13-H···O5 1.94 Å | 0.4 |
| 3 | C1-N2-C3-N4 -21°; C3-N4-O5-H26 178°; N2-C3-N6-C7 -35°; C8-N9-C10-O11 0°; N9-C10-O12-H28 -180° | 6.5 |
| 4 | C1-N2-C3-N4 -30°; C3-N4-O5-H26 -175°; N2-C3-N6-C7 142°; C8-N9-C10-O11 -1°; N9-C10-O12-H28 180° | 11.3 |

CN(/C(=N\O)N(C#CNC(=O)O)Nc1nnns1)C(F)(F)F:

| conformer | shape | energy above the lowest (kJ/mol) |
| --- | --- | --- |
| 1 | C1-N2-C3-N4 131°; C3-N4-O5-H26 -177°; N2-C3-N6-C7 -44°; C8-N9-C10-O11 179°; N9-C10-O12-H28 179° | 0.0 |
| 2 | C1-N2-C3-N4 128°; C3-N4-O5-H26 -178°; N2-C3-N6-C7 -31°; C8-N9-C10-O11 0°; N9-C10-O12-H28 179° | 0.9 |
| 3 | C1-N2-C3-N4 50°; C3-N4-O5-H26 -180°; N2-C3-N6-C7 18°; C8-N9-C10-O11 0°; N9-C10-O12-H28 -180° | 2.1 |
| 4 | C1-N2-C3-N4 129°; C3-N4-O5-H26 -179°; N2-C3-N6-C7 -35°; C8-N9-C10-O11 180°; N9-C10-O12-H28 179° | 2.2 |
| 5 | C1-N2-C3-N4 55°; C3-N4-O5-H26 -180°; N2-C3-N6-C7 -3°; C8-N9-C10-O11 0°; N9-C10-O12-H28 180° | 2.4 |

O=C[C@H](C[C@](Cl)(/C=N/O)n1ccnn1)c1ccnnn1:

| conformer | shape | energy above the lowest (kJ/mol) |
| --- | --- | --- |
| 1 | O1-C2-C3-C4 -27°; C2-C3-C4-C5 161°; C3-C4-C5-Cl6 -165°; C4-C5-C7-N8 15°; C7-N8-O9-H26 179° | 0.0 |
| 2 | O1-C2-C3-C4 -7°; C2-C3-C4-C5 104°; C3-C4-C5-Cl6 -55°; C4-C5-C7-N8 -118°; C7-N8-O9-H26 -179° | 8.3 |
| 3 | O1-C2-C3-C4 140°; C2-C3-C4-C5 -83°; C3-C4-C5-Cl6 -179°; C4-C5-C7-N8 1°; C7-N8-O9-H26 176° | 9.0 |
| 4 | O1-C2-C3-C4 -8°; C2-C3-C4-C5 104°; C3-C4-C5-Cl6 -58°; C4-C5-C7-N8 0°; C7-N8-O9-H26 -180° | 13.1 |
| 5 | O1-C2-C3-C4 -142°; C2-C3-C4-C5 84°; C3-C4-C5-Cl6 -172°; C4-C5-C7-N8 9°; C7-N8-O9-H26 -180° | 14.1 |